Tautomeric equilibria, calculated (isolated molecules, 298.15 K, machine-learned potential, ±2 kJ/mol)

| tautomer A | tautomer B | ΔH (A to B) (kJ/mol) | ΔG (A to B) (kJ/mol) |
| --- | --- | --- | --- |
| CC(C)c1cncc(C(=N)O)c1 | CC(C)c1cncc(C(N)=O)c1 | -48.8 | -50.2 |